Isomers of C7H7F3O2 (calculated, gas phase, 298.15 K, from a machine-learned potential, ±0.2 kcal/mol)

{"isomer": "O=C(O)/C=C(\\C1CC1)C(F)(F)F", "relative_enthalpy_kcal_per_mol": 0.0}
{"isomer": "O=C(O)/C=C(/C1CC1)C(F)(F)F", "relative_enthalpy_kcal_per_mol": 2.6}